Bonds broken and formed, computed (gas phase, 298.15 K, bond dissociation enthalpies in kJ/mol, from a machine-learned potential, ±1.8 kJ/mol)

C=C[SiH2]OC + BrBr -> C=CBr + CO[SiH2]Br: ΔH -138 kJ/mol
  broken: C-Si in C=C[SiH2]OC 417, Br-Br in BrBr 192
  formed: C-Br in C=CBr 334, Si-Br in CO[SiH2]Br 413

C=C[SiH2]OCCl + O -> OOCCl + C=C[SiH3]: ΔH 403 kJ/mol
  broken: O-Si in C=C[SiH2]OCCl 469, O-H in O 496
  formed: O-O in OOCCl 184, Si-H in C=C[SiH3] 378